Conformers, computed (gas phase, atoms numbered as in the SMILES, hydrogens last, ±0.1 kcal/mol)

**C=CO[C@H](/C=C/B(O)O)CF**

conformer: shape | energy above the lowest (kcal/mol)
1: C1-C2-O3-C4 7°; C2-O3-C4-C5 -82°; O3-C4-C5-C6 -8°; C5-C6-B7-O8 1°; C6-B7-O8-H18 180° | 0.00
2: C1-C2-O3-C4 173°; C2-O3-C4-C5 -78°; O3-C4-C5-C6 -7°; C5-C6-B7-O8 1°; C6-B7-O8-H18 -180° | 0.93
3: C1-C2-O3-C4 7°; C2-O3-C4-C5 -82°; O3-C4-C5-C6 -9°; C5-C6-B7-O8 -1°; C6-B7-O8-H18 0° | 1.22

**CN(C)CNS(=O)(=O)CC(C)(C)C**

1: C1-N2-C4-N5 167°; N2-C4-N5-S6 -83°; C4-N5-S6-O7 -153°; N5-S6-C9-C10 -171°; S6-C9-C10-C11 -169° | 0.00
2: C1-N2-C4-N5 -64°; N2-C4-N5-S6 114°; C4-N5-S6-O7 -164°; N5-S6-C9-C10 173°; S6-C9-C10-C11 170° | 1.04
3: C1-N2-C4-N5 63°; N2-C4-N5-S6 127°; C4-N5-S6-O7 8°; N5-S6-C9-C10 -77°; S6-C9-C10-C11 48° | 1.40
4: C1-N2-C4-N5 -167°; N2-C4-N5-S6 -166°; C4-N5-S6-O7 -152°; N5-S6-C9-C10 -171°; S6-C9-C10-C11 -168° | 1.66
5: C1-N2-C4-N5 167°; N2-C4-N5-S6 179°; C4-N5-S6-O7 21°; N5-S6-C9-C10 -80°; S6-C9-C10-C11 53° | 2.09

**CC(=O)NC(=O)c1cc(Br)c(O)cc1C=O**

1: C1-C2-N4-C5 0°; C2-N4-C5-O6 1°; N4-C5-C7-C8 -167°; C9-C11-O12-H22 0°; C13-C14-C15-O16 167°; hydrogen bond N4-H···O16 1.73 Å | 0.00
2: C1-C2-N4-C5 -172°; C2-N4-C5-O6 -180°; N4-C5-C7-C8 -114°; C9-C11-O12-H22 0°; C13-C14-C15-O16 -171° | 0.38
3: C1-C2-N4-C5 -4°; C2-N4-C5-O6 -5°; N4-C5-C7-C8 -40°; C9-C11-O12-H22 -179°; C13-C14-C15-O16 -10° | 1.20
4: C1-C2-N4-C5 170°; C2-N4-C5-O6 -150°; N4-C5-C7-C8 41°; C9-C11-O12-H22 0°; C13-C14-C15-O16 12° | 1.55

**C#C[C@H](C=C)N/C=C\C=C**

1: C2-C3-C4-C5 2°; C2-C3-N6-C7 61°; C3-N6-C7-C8 -152°; C7-C8-C9-C10 180° | 0.00
2: C2-C3-C4-C5 -137°; C2-C3-N6-C7 -70°; C3-N6-C7-C8 149°; C7-C8-C9-C10 177° | 0.34
3: C2-C3-C4-C5 -1°; C2-C3-N6-C7 -67°; C3-N6-C7-C8 151°; C7-C8-C9-C10 31° | 0.45
4: C2-C3-C4-C5 120°; C2-C3-N6-C7 -168°; C3-N6-C7-C8 152°; C7-C8-C9-C10 180° | 0.57
5: C2-C3-C4-C5 -126°; C2-C3-N6-C7 54°; C3-N6-C7-C8 153°; C7-C8-C9-C10 -180° | 1.00

**COC[C@H]1O[C@H]1C(F)F**

1: C1-O2-C3-C4 -70°; O2-C3-C4-O5 91°; O5-C6-C7-F8 152° | 0.00
2: C1-O2-C3-C4 178°; O2-C3-C4-O5 -50°; O5-C6-C7-F8 153° | 0.21
3: C1-O2-C3-C4 88°; O2-C3-C4-O5 -37°; O5-C6-C7-F8 154° | 0.30
4: C1-O2-C3-C4 178°; O2-C3-C4-O5 90°; O5-C6-C7-F8 150° | 0.32
5: C1-O2-C3-C4 73°; O2-C3-C4-O5 -178°; O5-C6-C7-F8 159° | 0.74

**CCO[C@H](Oc1nnn(C#N)n1)C(=O)O**

1: C1-C2-O3-C4 -177°; C2-O3-C4-O5 -74°; O3-C4-O5-C6 170°; C4-O5-C6-N7 179°; O3-C4-C13-O14 111° | 0.00
2: C1-C2-O3-C4 -176°; C2-O3-C4-O5 -69°; O3-C4-O5-C6 -69°; C4-O5-C6-N7 -176°; O3-C4-C13-O14 168°; hydrogen bond O15-H···O3 1.96 Å | 0.47
3: C1-C2-O3-C4 -177°; C2-O3-C4-O5 -69°; O3-C4-O5-C6 -70°; C4-O5-C6-N7 3°; O3-C4-C13-O14 168°; hydrogen bond O15-H···O3 1.96 Å | 0.68
4: C1-C2-O3-C4 -82°; C2-O3-C4-O5 -78°; O3-C4-O5-C6 170°; C4-O5-C6-N7 178°; O3-C4-C13-O14 110° | 0.98
5: C1-C2-O3-C4 -81°; C2-O3-C4-O5 -78°; O3-C4-O5-C6 173°; C4-O5-C6-N7 -6°; O3-C4-C13-O14 112° | 1.18